# Bond dissociation enthalpies of C#CCC(Cl)CCS, computed (isolated molecules, 298.15 K, ±0.02 eV)

{"bond": "C-C", "radicals_formed": "[C]#C + [CH2]C(Cl)CCS", "bond_dissociation_enthalpy_ev": 5.397}
{"bond": "C-C", "radicals_formed": "C#C[CH2] + SCC[CH]Cl", "bond_dissociation_enthalpy_ev": 3.350}
{"bond": "C-Cl", "radicals_formed": "C#CC[CH]CCS + chlorine atom, [Cl]", "bond_dissociation_enthalpy_ev": 3.735}
{"bond": "C-C", "radicals_formed": "C#CC[CH]Cl + [CH2]CS", "bond_dissociation_enthalpy_ev": 3.865}
{"bond": "C-C", "radicals_formed": "C#CCC([CH2])Cl + [CH2]S", "bond_dissociation_enthalpy_ev": 3.652}
{"bond": "C-S", "radicals_formed": "C#CCC(Cl)C[CH2] + sulfanyl radical, [SH]", "bond_dissociation_enthalpy_ev": 3.264}
{"bond": "C-H", "radicals_formed": "[C]#CCC(Cl)CCS + hydrogen atom, [H]", "bond_dissociation_enthalpy_ev": 5.789}
{"bond": "C-H", "radicals_formed": "C#C[CH]C(Cl)CCS + hydrogen atom, [H]", "bond_dissociation_enthalpy_ev": 3.891}
{"bond": "C-H", "radicals_formed": "C#CC[C](Cl)CCS + hydrogen atom, [H]", "bond_dissociation_enthalpy_ev": 4.238}
{"bond": "C-H", "radicals_formed": "C#CCC(Cl)[CH]CS + hydrogen atom, [H]", "bond_dissociation_enthalpy_ev": 4.260}
{"bond": "C-H", "radicals_formed": "C#CCC(Cl)C[CH]S + hydrogen atom, [H]", "bond_dissociation_enthalpy_ev": 4.097}
{"bond": "S-H", "radicals_formed": "C#CCC(Cl)CC[S] + hydrogen atom, [H]", "bond_dissociation_enthalpy_ev": 3.774}